## Calculated effects of one substituent (isolated molecules, 298.15 K, ±2 kJ/mol)

### Bond dissociation enthalpy

substituent	molecule	product	bond dissociation enthalpy (kJ/mol)
acetamido	CC(=O)Nc1ccc(CN)cc1	CC(=O)Nc1[c]cc(CN)cc1 + [H]	472.4
H	aminomethylbenzene (NCc1ccccc1)	NCc1c[c]ccc1 + [H]	470.5
methoxycarbonyl	COC(=O)c1ccc(CN)cc1	COC(=O)c1[c]cc(CN)cc1 + [H]	474.2
nitro	NCc1ccc([N+](=O)[O-])cc1	NCc1c[c]c([N+](=O)[O-])cc1 + [H]	481.9
methylthio	CSc1ccc(CN)cc1	CSc1[c]cc(CN)cc1 + [H]	467.7

substituent	molecule	product	bond dissociation enthalpy (kJ/mol)
ethynyl	C#Cc1ccc(C#N)nn1	C#Cc1c[c]c(C#N)nn1 + [H]	472.5
trifluoromethyl	N#Cc1ccc(C(F)(F)F)nn1	N#Cc1[c]cc(C(F)(F)F)nn1 + [H]	475.7
acetamido	CC(=O)Nc1ccc(C#N)nn1	CC(=O)Nc1c[c]c(C#N)nn1 + [H]	474.3
tert-butyl	CC(C)(C)c1ccc(C#N)nn1	CC(C)(C)c1c[c]c(C#N)nn1 + [H]	469.5
bromo	N#Cc1ccc(Br)nn1	N#Cc1[c]cc(Br)nn1 + [H]	473.4

### Proton affinity

substituent	molecule	product	proton affinity (kJ/mol)
2-thienyl	N#CC(O)(Cc1ccc(F)cc1)c1cccs1	[NH+]#CC(O)(Cc1ccc(F)cc1)c1cccs1	801.2
dihydroxyboryl	N#CC(O)(Cc1ccc(F)cc1)B(O)O	[NH+]#CC(O)(Cc1ccc(F)cc1)B(O)O	802.2
difluoromethyl	N#CC(O)(Cc1ccc(F)cc1)C(F)F	[NH+]#CC(O)(Cc1ccc(F)cc1)C(F)F	774.7
methoxycarbonyl	COC(=O)C(O)(C#N)Cc1ccc(F)cc1	COC(=O)C(O)(C#[NH+])Cc1ccc(F)cc1	788.4
H	N#CC(O)Cc1ccc(F)cc1	[NH+]#CC(O)Cc1ccc(F)cc1	786.6